Calculated positions (Å) and forces (eV/Å, ±0.009), one bond to hydrogen stretched or pressed. Atoms in the order of the SMILES, hydrogens last

molecule                       bond     relaxed length (Å)  length (Å)  force on H, away from its neighbour (eV/Å)  energy above the relaxed shape (eV)
Cc1ccc(C[C@@H](CC=O)C2CC2)cc1  C12–H28  1.080               1.404       -4.714                                      1.039
COC/C=C\C=N/COC                C8–H19   1.091               0.959       6.361                                       0.366

# Cc1ccc(C[C@@H](CC=O)C2CC2)cc1

atom x y z Fx Fy Fz
C1 3.409 2.444 -2.150 -0.007 0.010 -0.003
C2 2.278 1.954 -1.290 -0.006 -0.002 -0.017
C3 2.526 1.134 -0.188 -0.017 0.001 0.025
C4 1.488 0.683 0.616 0.020 -0.019 0.006
C5 0.162 1.032 0.347 0.012 0.006 -0.003
C6 -0.969 0.518 1.194 0.036 -0.025 0.027
C7 -1.487 -0.873 0.778 -0.048 -0.030 -0.018
C8 -1.964 -0.920 -0.667 0.008 -0.024 -0.008
C9 -3.174 -0.092 -0.979 -0.023 0.013 -0.009
O10 -3.833 0.508 -0.163 0.004 -0.002 0.005
C11 -0.457 -1.953 1.003 0.085 -0.121 -0.131
C12 -0.919 -3.344 1.326 2.258 -3.049 -1.509
C13 -0.254 -2.501 2.384 0.127 -0.186 -0.057
C14 -0.082 1.859 -0.747 0.010 0.004 -0.015
C15 0.959 2.310 -1.555 -0.007 0.011 -0.002
H16 3.039 3.052 -2.974 0.002 -0.003 0.006
H17 3.971 1.611 -2.571 0.004 -0.010 -0.003
H18 4.106 3.049 -1.570 0.004 0.006 0.000
H19 3.545 0.852 0.047 -0.005 -0.001 -0.004
H20 1.707 0.055 1.471 -0.003 0.006 -0.005
H21 -0.643 0.450 2.234 -0.008 0.008 -0.009
H22 -1.801 1.220 1.157 -0.012 0.001 0.004
H23 -2.346 -1.090 1.421 0.000 0.005 -0.001
H24 -1.168 -0.620 -1.356 0.009 0.002 -0.007
H25 -2.214 -1.950 -0.946 0.001 0.003 -0.006
H26 -3.462 -0.067 -2.047 0.004 -0.002 0.010
H27 0.429 -1.880 0.383 -0.002 0.021 0.024
H28 -0.200 -4.430 0.802 -2.468 3.612 1.757
H29 -1.985 -3.503 1.416 0.078 -0.249 -0.106
H30 -0.880 -2.106 3.170 -0.048 -0.021 0.037
H31 0.744 -2.772 2.691 -0.005 0.037 0.004
H32 -1.098 2.166 -0.963 -0.004 0.004 -0.004
H33 0.742 2.956 -2.397 -0.001 -0.007 0.011

# COC/C=C\C=N/COC

atom x y z Fx Fy Fz
C1 1.218 -0.368 4.520 0.023 -0.026 0.015
O2 1.513 0.357 3.348 -0.003 0.010 -0.024
C3 1.014 -0.296 2.202 -0.018 0.003 -0.002
C4 1.366 0.543 1.017 0.003 -0.001 -0.017
C5 0.668 0.659 -0.122 0.037 -0.003 0.022
C6 -0.602 -0.019 -0.382 -0.025 -0.005 -0.013
N7 -1.278 -0.005 -1.465 -0.046 -0.123 0.055
C8 -0.776 0.746 -2.598 -1.020 -5.752 -1.483
O9 -1.721 0.800 -3.623 -0.084 -0.118 -0.113
C10 -1.988 -0.474 -4.174 -0.025 0.057 -0.031
H11 0.138 -0.474 4.657 -0.011 0.001 0.002
H12 1.667 -1.366 4.489 -0.005 0.012 0.001
H13 1.633 0.186 5.356 -0.001 -0.001 -0.004
H14 -0.067 -0.444 2.293 0.006 0.001 0.006
H15 1.475 -1.289 2.109 0.000 0.008 0.005
H16 2.301 1.081 1.121 -0.005 -0.001 -0.006
H17 1.073 1.288 -0.903 0.002 0.004 -0.001
H18 -1.024 -0.602 0.433 -0.003 0.012 -0.006
H19 -0.598 1.659 -2.363 1.171 6.045 1.598
H20 0.149 0.278 -2.962 -0.008 -0.096 -0.027
H21 -1.072 -0.918 -4.578 0.007 -0.004 -0.001
H22 -2.410 -1.144 -3.426 -0.002 -0.011 0.010
H23 -2.700 -0.326 -4.981 0.010 -0.011 0.014